Conformers, computed (gas phase, atoms numbered as in the SMILES, hydrogens last, machine-learned potential, ±0.4 kJ/mol):

**O=C(N[C@H]1CCc2ncncc2C1)N[C@H]1[C@H]2CCCC[C@H]21**

conformer: shape, relative energy (kJ/mol)
- 1: O1-C2-N3-C4 -14°; C2-N3-C4-C5 169°; O1-C2-N14-C15 -167°; C2-N14-C15-C16 -150°, 0.0
- 2: O1-C2-N3-C4 11°; C2-N3-C4-C5 161°; O1-C2-N14-C15 168°; C2-N14-C15-C16 84°, 1.0
- 3: O1-C2-N3-C4 13°; C2-N3-C4-C5 159°; O1-C2-N14-C15 169°; C2-N14-C15-C16 82°, 1.0
- 4: O1-C2-N3-C4 -1°; C2-N3-C4-C5 109°; O1-C2-N14-C15 165°; C2-N14-C15-C16 87°, 1.4
- 5: O1-C2-N3-C4 -11°; C2-N3-C4-C5 -56°; O1-C2-N14-C15 -166°; C2-N14-C15-C16 -155°, 5.6

**O=C(N[C@H]1CCc2ncsc2C1)c1cccc2ccnnc12**

- 1: O1-C2-N3-C4 -1°; C2-N3-C4-C5 163°; O1-C2-C13-C14 -2°; hydrogen bond N3-H···N21 1.88 Å, 0.0
- 2: O1-C2-N3-C4 -1°; C2-N3-C4-C5 166°; O1-C2-C13-C14 1°; hydrogen bond N3-H···N21 1.87 Å, 0.1
- 3: O1-C2-N3-C4 1°; C2-N3-C4-C5 162°; O1-C2-C13-C14 0°; hydrogen bond N3-H···N21 1.90 Å, 2.1
- 4: O1-C2-N3-C4 -2°; C2-N3-C4-C5 -61°; O1-C2-C13-C14 0°; hydrogen bond N3-H···N21 1.88 Å, 7.8

**O=C(N[C@H]1CCc2nnoc21)n1cncn1**

- 1: O1-C2-N3-C4 5°; C2-N3-C4-C5 -53°; O1-C2-N12-C13 0°, 0.0
- 2: O1-C2-N3-C4 -1°; C2-N3-C4-C5 82°; O1-C2-N12-C13 0°, 0.7
- 3: O1-C2-N3-C4 1°; C2-N3-C4-C5 80°; O1-C2-N12-C13 1°, 0.8
- 4: O1-C2-N3-C4 -179°; C2-N3-C4-C5 79°; O1-C2-N12-C13 -2°, 28.5

**O=C(N[C@H]1C[N@]1C(F)(F)F)c1ccc2cnccc2n1**

- 1: O1-C2-N3-C4 -3°; C2-N3-C4-C5 139°; C5-N6-C7-F8 84°; O1-C2-C11-C12 -1°, 0.0
- 2: O1-C2-N3-C4 -4°; C2-N3-C4-C5 157°; C5-N6-C7-F8 -156°; O1-C2-C11-C12 0°, 0.0
- 3: O1-C2-N3-C4 -2°; C2-N3-C4-C5 110°; C5-N6-C7-F8 85°; O1-C2-C11-C12 -1°, 0.6
- 4: O1-C2-N3-C4 169°; C2-N3-C4-C5 -142°; C5-N6-C7-F8 77°; O1-C2-C11-C12 -17°, 22.8

**O=C(N[C@H]1C[N@@]1C(F)(F)F)c1ccc2cnccc2n1**

- 1: O1-C2-N3-C4 -4°; C2-N3-C4-C5 174°; C5-N6-C7-F8 -95°; O1-C2-C11-C12 -1°, 0.0
- 2: O1-C2-N3-C4 1°; C2-N3-C4-C5 45°; C5-N6-C7-F8 138°; O1-C2-C11-C12 -1°, 3.9
- 3: O1-C2-N3-C4 167°; C2-N3-C4-C5 -150°; C5-N6-C7-F8 -99°; O1-C2-C11-C12 -23°, 27.0

**O=C(N[C@H]1CNC(Cl)(Cl)C1)c1cnon1**

- 1: O1-C2-N3-C4 -1°; C2-N3-C4-C5 121°; O1-C2-C11-C12 2°, 0.0
- 2: O1-C2-N3-C4 4°; C2-N3-C4-C5 83°; O1-C2-C11-C12 0°, 0.6
- 3: O1-C2-N3-C4 -5°; C2-N3-C4-C5 163°; O1-C2-C11-C12 0°, 3.4
- 4: O1-C2-N3-C4 1°; C2-N3-C4-C5 73°; O1-C2-C11-C12 -1°, 3.6
- 5: O1-C2-N3-C4 -2°; C2-N3-C4-C5 142°; O1-C2-C11-C12 -1°, 3.6